Electron affinities of radicals, calculated (isolated molecules, 298.15 K, from a machine-learned potential, ±0.8 kcal/mol)

radical: anion; electron affinity (kcal/mol)
C=Cn1c([N]C(=O)C2(C=O)CCNCS2)cc(OC(F)(F)F)c1Br: C=Cn1c([N-]C(=O)C2(C=O)CCNCS2)cc(OC(F)(F)F)c1Br; 75.6